Reaction energies, computed (isolated molecules, 298.15 K, from a machine-learned potential, ±0.6 kcal/mol)

reaction                                            type                                           heat of reaction (kcal/mol)  Gibbs energy of reaction (kcal/mol)
C=CC(CC)OC=N + C → C=C + CCC(C)OC=N                 exchange of groups with methane                3.2                          2.5
C=CC(CC)OC=N + C=CC=C → CCC(OC=N)C1CC=CCC1          Diels-Alder reaction with 1,3-butadiene        -40.3                        -25.0
C=CC(CCl)OC=N + O → C=CC(CO)OC=N + Cl               exchange of chlorine for hydroxyl              3.7                          4.7
C=CC(CCl)OC=N → C=CC(=C)OC=N + Cl                   loss of hydrogen chloride                      11.3                         0.4
C=CC(CO)OC=N + O → CC(O)C(CO)OC=N                   addition of water to the C=C bond              -13.3                        -0.9
C=CC(CO)OC=N + C → C=C + CC(CO)OC=N                 exchange of groups with methane                3.8                          2.5
C=CC(N)OC=N + [H][H] → C=CC(N)OCN                   hydrogenation of the C=N bond                  -12.9                        -4.9
C=CC(N)OC=N + BrBr → N=COC(N)C(Br)CBr               addition of bromine to the C=C bond            -27.9                        -16.6
C=CC(O)OC=N + O → CC(O)C(O)OC=N                     addition of water to the C=C bond              -14.8                        -3.2
C=CC(O)OC=N + C → C=C + CC(O)OC=N                   exchange of groups with methane                1.8                          1.1
C=CC(OC=N)C(=C)C + C=CC=C → C=C(C)C(OC=N)C1CC=CCC1  Diels-Alder reaction with 1,3-butadiene        -40.4                        -25.3
C=CC(OC=N)C(=C)C + Cl → C=C(C)C(CCCl)OC=N           addition of hydrogen chloride to the C=C bond  -16.1                        -5.2